Calculated positions (Å) and forces (eV/Å, ±0.009), one bond to hydrogen stretched or pressed. Atoms in the order of the SMILES, hydrogens last

molecule	bond	relaxed length (Å)	length (Å)	force on H, away from its neighbour (eV/Å)	energy above the relaxed shape (eV)
C#C[C@@H](O)CC(=O)C[S@@](C)=O	C10–H20	1.087	1.414	-4.623	1.019
CC(C)[C@@H](O)/C=C/C(=O)P(C)C	C12–H28	1.089	0.958	6.451	0.372

## C#C[C@@H](O)CC(=O)C[S@@](C)=O

atom x y z Fx Fy Fz
C1 1.438 -1.589 1.994 -0.011 0.067 -0.010
C2 1.260 -0.407 1.835 0.009 -0.076 0.012
C3 1.026 1.034 1.647 0.006 0.016 0.015
O4 2.196 1.720 1.255 0.003 0.006 0.016
C5 -0.128 1.276 0.679 -0.006 0.031 -0.026
C6 0.169 0.825 -0.727 -0.009 0.017 0.018
O7 1.278 0.493 -1.099 0.010 -0.013 -0.006
C8 -0.999 0.761 -1.676 0.083 -0.009 -0.001
S9 -2.098 -0.669 -1.360 -0.148 -0.270 0.055
C10 -0.826 -1.936 -1.287 -1.981 -3.287 0.366
O11 -2.644 -0.524 0.009 0.014 0.039 -0.025
H12 1.611 -2.626 2.149 -0.002 -0.005 -0.004
H13 0.749 1.455 2.614 0.003 -0.008 -0.007
H14 2.451 1.343 0.406 0.007 -0.005 -0.016
H15 -1.042 0.773 1.005 -0.013 -0.009 0.008
H16 -0.348 2.348 0.641 0.003 -0.013 0.001
H17 -0.646 0.671 -2.702 -0.007 0.006 0.006
H18 -1.661 1.620 -1.570 -0.014 -0.018 0.002
H19 -0.179 -1.762 -0.429 -0.098 -0.251 0.099
H20 -1.512 -3.164 -1.142 2.244 4.015 -0.467
H21 -0.253 -1.928 -2.213 -0.094 -0.233 -0.036

## CC(C)[C@@H](O)/C=C/C(=O)P(C)C

atom x y z Fx Fy Fz
C1 2.475 -0.428 0.323 -0.024 -0.017 0.028
C2 2.135 0.941 0.899 0.013 0.010 0.002
C3 3.216 1.398 1.870 -0.010 0.008 -0.014
C4 0.775 0.916 1.588 0.012 -0.007 0.016
O5 0.536 2.229 2.091 -0.001 0.001 -0.002
C6 -0.332 0.535 0.656 0.005 0.025 -0.034
C7 -1.169 -0.486 0.866 -0.003 -0.017 0.018
C8 -2.303 -0.823 -0.024 -0.038 -0.018 0.023
O9 -3.188 -1.562 0.370 0.040 0.019 -0.010
P10 -2.373 -0.050 -1.723 -0.011 -0.029 0.076
C11 -0.961 -0.962 -2.481 0.005 0.010 0.002
C12 -3.775 -1.024 -2.374 0.487 -1.126 6.035
H13 2.510 -1.177 1.117 0.003 0.002 -0.008
H14 1.745 -0.760 -0.414 -0.004 0.000 -0.007
H15 3.453 -0.405 -0.155 0.019 0.004 -0.010
H16 2.062 1.669 0.085 0.002 0.002 -0.006
H17 3.302 0.690 2.697 0.006 -0.010 0.012
H18 2.988 2.377 2.283 0.004 0.003 -0.003
H19 4.182 1.445 1.368 -0.005 -0.002 0.001
H20 0.816 0.196 2.416 -0.008 0.002 0.000
H21 -0.339 2.240 2.486 -0.001 0.000 0.000
H22 -0.463 1.181 -0.209 0.000 -0.007 0.016
H23 -1.078 -1.113 1.747 -0.002 0.006 -0.009
H24 -0.991 -0.796 -3.557 0.009 -0.002 -0.008
H25 -1.013 -2.033 -2.287 -0.002 -0.008 0.000
H26 -0.016 -0.574 -2.107 -0.008 0.001 -0.005
H27 -3.640 -2.090 -2.200 0.000 0.013 0.104
H28 -3.852 -0.852 -3.313 -0.516 1.160 -6.325
H29 -4.693 -0.705 -1.886 0.027 -0.026 0.105